Conformers, computed (isolated molecules, atoms numbered as in the SMILES, hydrogens last, ±0.4 kJ/mol)

OCC[C@H]1CC[C@H]2NCC[C@@]23CCO[C@@H]3[C@H](OC(F)(F)F)N1

| conformer | shape | ΔE (kJ/mol) |
| --- | --- | --- |
| 1 | H23-O1-C2-C3 -179°; O1-C2-C3-C4 64°; C2-C3-C4-C5 70°; C15-C16-O17-C18 143°; C16-O17-C18-F19 -66° | 0.0 |
| 2 | H23-O1-C2-C3 177°; O1-C2-C3-C4 176°; C2-C3-C4-C5 -62°; C15-C16-O17-C18 144°; C16-O17-C18-F19 -64° | 2.6 |
| 3 | H23-O1-C2-C3 178°; O1-C2-C3-C4 -62°; C2-C3-C4-C5 82°; C15-C16-O17-C18 145°; C16-O17-C18-F19 -63° | 3.4 |
| 4 | H23-O1-C2-C3 62°; O1-C2-C3-C4 -177°; C2-C3-C4-C5 170°; C15-C16-O17-C18 145°; C16-O17-C18-F19 -65° | 4.3 |
| 5 | H23-O1-C2-C3 66°; O1-C2-C3-C4 174°; C2-C3-C4-C5 -63°; C15-C16-O17-C18 144°; C16-O17-C18-F19 -64° | 4.6 |

OCC[C@H]1CC[C@H]2SCCC[C@@H]2[C@H]1C(F)(F)F

| conformer | shape | ΔE (kJ/mol) |
| --- | --- | --- |
| 1 | H18-O1-C2-C3 62°; O1-C2-C3-C4 53°; C2-C3-C4-C5 57°; C12-C13-C14-F15 162°; C3 on C4 axial; S8 on C7 equatorial; C11 on C12 equatorial; C14 on C13 equatorial; C6 on C7 equatorial; C13 on C12 equatorial | 0.0 |
| 2 | H18-O1-C2-C3 -175°; O1-C2-C3-C4 -82°; C2-C3-C4-C5 57°; C12-C13-C14-F15 -78°; C3 on C4 axial; S8 on C7 equatorial; C11 on C12 equatorial; C14 on C13 equatorial; C6 on C7 equatorial; C13 on C12 equatorial | 2.5 |
| 3 | H18-O1-C2-C3 172°; O1-C2-C3-C4 -61°; C2-C3-C4-C5 134°; C12-C13-C14-F15 168°; C3 on C4 axial; S8 on C7 equatorial; C11 on C12 equatorial; C14 on C13 equatorial; C6 on C7 equatorial; C13 on C12 equatorial | 5.1 |
| 4 | H18-O1-C2-C3 -68°; O1-C2-C3-C4 -175°; C2-C3-C4-C5 130°; C12-C13-C14-F15 168°; C3 on C4 axial; S8 on C7 equatorial; C11 on C12 equatorial; C14 on C13 equatorial; C6 on C7 equatorial; C13 on C12 equatorial | 8.2 |
| 5 | H18-O1-C2-C3 -68°; O1-C2-C3-C4 -53°; C2-C3-C4-C5 174°; C12-C13-C14-F15 -53° | 15.7 |

OCC[C@H]1CC[C@H]2SCCC[C@@H]2[C@@H]1C(F)(F)F

| conformer | shape | ΔE (kJ/mol) |
| --- | --- | --- |
| 1 | H18-O1-C2-C3 -179°; O1-C2-C3-C4 68°; C2-C3-C4-C5 155°; C12-C13-C14-F15 -170°; C3 on C4 axial; S8 on C7 equatorial; C11 on C12 equatorial; C14 on C13 axial; C6 on C7 equatorial; C13 on C12 equatorial | 0.0 |
| 2 | H18-O1-C2-C3 72°; O1-C2-C3-C4 80°; C2-C3-C4-C5 176°; C12-C13-C14-F15 72°; C3 on C4 axial; S8 on C7 equatorial; C11 on C12 equatorial; C14 on C13 axial; C6 on C7 equatorial; C13 on C12 equatorial | 1.1 |
| 3 | H18-O1-C2-C3 -63°; O1-C2-C3-C4 -171°; C2-C3-C4-C5 169°; C12-C13-C14-F15 71°; C3 on C4 axial; S8 on C7 equatorial; C11 on C12 equatorial; C14 on C13 axial; C6 on C7 equatorial; C13 on C12 equatorial | 4.8 |
| 4 | H18-O1-C2-C3 81°; O1-C2-C3-C4 -63°; C2-C3-C4-C5 168°; C12-C13-C14-F15 61° | 9.1 |
| 5 | H18-O1-C2-C3 62°; O1-C2-C3-C4 56°; C2-C3-C4-C5 58°; C12-C13-C14-F15 60° | 12.4 |

OCC[C@H]1CCC[C@H](C(F)(F)F)C1

| conformer | shape | ΔE (kJ/mol) |
| --- | --- | --- |
| 1 | H14-O1-C2-C3 -178°; O1-C2-C3-C4 -56°; C2-C3-C4-C5 178°; C7-C8-C9-F10 177°; C3 on C4 axial; C9 on C8 equatorial | 0.0 |
| 2 | H14-O1-C2-C3 178°; O1-C2-C3-C4 57°; C2-C3-C4-C5 61°; C7-C8-C9-F10 -62°; C3 on C4 axial; C9 on C8 equatorial | 0.8 |
| 3 | H14-O1-C2-C3 -180°; O1-C2-C3-C4 82°; C2-C3-C4-C5 -178°; C7-C8-C9-F10 -61°; C3 on C4 axial; C9 on C8 equatorial | 1.8 |
| 4 | H14-O1-C2-C3 -177°; O1-C2-C3-C4 -174°; C2-C3-C4-C5 173°; C7-C8-C9-F10 -63°; C3 on C4 axial; C9 on C8 equatorial | 2.6 |
| 5 | H14-O1-C2-C3 -178°; O1-C2-C3-C4 -81°; C2-C3-C4-C5 61°; C7-C8-C9-F10 -62°; C3 on C4 axial; C9 on C8 equatorial | 3.4 |

OCC[C@H]1CCC[C@H](C(F)F)[C@@H]2CNC[C@H]12

| conformer | shape | ΔE (kJ/mol) |
| --- | --- | --- |
| 1 | H17-O1-C2-C3 179°; O1-C2-C3-C4 63°; C2-C3-C4-C5 72°; C7-C8-C9-F10 -179° | 0.0 |
| 2 | H17-O1-C2-C3 65°; O1-C2-C3-C4 63°; C2-C3-C4-C5 74°; C7-C8-C9-F10 -177° | 2.7 |
| 3 | H17-O1-C2-C3 62°; O1-C2-C3-C4 62°; C2-C3-C4-C5 73°; C7-C8-C9-F10 -63° | 3.0 |
| 4 | H17-O1-C2-C3 -179°; O1-C2-C3-C4 -175°; C2-C3-C4-C5 76°; C7-C8-C9-F10 66° | 4.6 |
| 5 | H17-O1-C2-C3 -60°; O1-C2-C3-C4 -175°; C2-C3-C4-C5 75°; C7-C8-C9-F10 66° | 4.9 |

OCC[C@H]1CCC[C@H](C(F)F)[C@@H]2CNC[C@@H]12

| conformer | shape | ΔE (kJ/mol) |
| --- | --- | --- |
| 1 | H17-O1-C2-C3 -73°; O1-C2-C3-C4 91°; C2-C3-C4-C5 175°; C7-C8-C9-F10 162°; hydrogen bond O1-H···N14 1.81 Å | 0.0 |
| 2 | H17-O1-C2-C3 178°; O1-C2-C3-C4 58°; C2-C3-C4-C5 62°; C7-C8-C9-F10 64° | 13.7 |
| 3 | H17-O1-C2-C3 62°; O1-C2-C3-C4 55°; C2-C3-C4-C5 51°; C7-C8-C9-F10 -177° | 15.9 |
| 4 | H17-O1-C2-C3 -174°; O1-C2-C3-C4 -63°; C2-C3-C4-C5 -54°; C7-C8-C9-F10 64° | 17.3 |
| 5 | H17-O1-C2-C3 -67°; O1-C2-C3-C4 61°; C2-C3-C4-C5 60°; C7-C8-C9-F10 -63° | 17.9 |